Reaction enthalpies from bond strengths (calculated, isolated molecules, 298.15 K, bond dissociation enthalpies in kJ/mol, ±2 kJ/mol)

O=C=CC=CCCl + chlorine (ClCl) → hydrogen chloride (Cl) + O=C=CC=CC(Cl)Cl
Broken: H-C in O=C=CC=CCCl 337.1, Cl-Cl in chlorine (ClCl) 242.0
Formed: H-Cl in hydrogen chloride (Cl) 431.1, C-Cl in O=C=CC=CC(Cl)Cl 259.9
ΔH = 579.1 - 691.0 = -111.9 kJ/mol